Computed effects of one substituent (gas phase, 298.15 K, ±0.5 kcal/mol)

Bond dissociation enthalpy:

| substituent | molecule | product | bond dissociation enthalpy (kcal/mol) |
| --- | --- | --- | --- |
| tert-butyl | CC(C)(C)c1ccc(CO)o1 | CC(C)(C)c1[c]cc(CO)o1 + [H] | 119.5 |
| aminomethyl | NCc1ccc(CO)o1 | NCc1[c]cc(CO)o1 + [H] | 119.8 |
| allyl | C=CCc1ccc(CO)o1 | C=CCc1[c]cc(CO)o1 + [H] | 119.8 |
| vinyl | C=Cc1ccc(CO)o1 | C=Cc1[c]cc(CO)o1 + [H] | 119.9 |
| methylthio | CSc1ccc(CO)o1 | CSc1[c]cc(CO)o1 + [H] | 120.1 |
| amino | Nc1ccc(CO)o1 | Nc1[c]cc(CO)o1 + [H] | 120.6 |
| bromo | OCc1ccc(Br)o1 | OCc1c[c]c(Br)o1 + [H] | 121.1 |
| hydroxy | OCc1ccc(O)o1 | OCc1c[c]c(O)o1 + [H] | 121.3 |
| methylsulfonyl | CS(=O)(=O)c1ccc(CO)o1 | CS(=O)(=O)c1[c]cc(CO)o1 + [H] | 121.6 |
| phosphonooxy | O=P(O)(O)Oc1ccc(CO)o1 | O=P(O)(O)Oc1[c]cc(CO)o1 + [H] | 121.9 |
| sulfooxy | O=S(=O)(O)Oc1ccc(CO)o1 | O=S(=O)(O)Oc1[c]cc(CO)o1 + [H] | 122.2 |
| dimethoxyphosphoryloxy | COP(=O)(OC)Oc1ccc(CO)o1 | COP(=O)(OC)Oc1[c]cc(CO)o1 + [H] | 122.3 |

| substituent | molecule | product | bond dissociation enthalpy (kcal/mol) |
| --- | --- | --- | --- |
| methylthio | CSC1CC(=O)N(O)C1 | CSC1[CH]C(=O)N(O)C1 + [H] | 93.3 |
| mercapto | O=C1CC(S)CN1O | O=C1[CH]C(S)CN1O + [H] | 93.8 |
| aminomethyl | NCC1CC(=O)N(O)C1 | NCC1[CH]C(=O)N(O)C1 + [H] | 94.5 |
| carbamoyl | NC(=O)C1CC(=O)N(O)C1 | NC(=O)C1[CH]C(=O)N(O)C1 + [H] | 94.6 |
| hydroxymethyl | O=C1CC(CO)CN1O | O=C1[CH]C(CO)CN1O + [H] | 94.6 |
| cyclopropyl | O=C1CC(C2CC2)CN1O | O=C1[CH]C(C2CC2)CN1O + [H] | 94.7 |
| ethyl | CCC1CC(=O)N(O)C1 | CCC1[CH]C(=O)N(O)C1 + [H] | 94.8 |
| isopropyl | CC(C)C1CC(=O)N(O)C1 | CC(C)C1[CH]C(=O)N(O)C1 + [H] | 94.8 |
| acetyl | CC(=O)C1CC(=O)N(O)C1 | CC(=O)C1[CH]C(=O)N(O)C1 + [H] | 94.9 |
| carboxy | O=C(O)C1CC(=O)N(O)C1 | O=C(O)C1[CH]C(=O)N(O)C1 + [H] | 95.2 |
| hydroxy | O=C1CC(O)CN1O | O=C1[CH]C(O)CN1O + [H] | 95.7 |
| dimethylamino | CN(C)C1CC(=O)N(O)C1 | CN(C)C1[CH]C(=O)N(O)C1 + [H] | 96.4 |

Hydration of the carbonyl group with O:

| substituent | molecule | product | reaction enthalpy (kcal/mol) |
| --- | --- | --- | --- |
| acetoxy | CC(=O)OC1CCC1=O | CC(=O)OC1CCC1(O)O | -10.3 |
| bromo | O=C1CCC1Br | OC1(O)CCC1Br | -9.3 |
| cyano | N#CC1CCC1=O | N#CC1CCC1(O)O | -9.0 |
| 2-hydroxyethyl | O=C1CCC1CCO | OCCC1CCC1(O)O | -8.3 |
| carboxy | O=C(O)C1CCC1=O | O=C(O)C1CCC1(O)O | -7.9 |
| 2-thienyl | O=C1CCC1c1cccs1 | OC1(O)CCC1c1cccs1 | -6.9 |
| 4-fluorophenyl | O=C1CCC1c1ccc(F)cc1 | OC1(O)CCC1c1ccc(F)cc1 | -6.5 |
| 4-pyridyl | O=C1CCC1c1ccncc1 | OC1(O)CCC1c1ccncc1 | -6.5 |
| 4-cyanophenyl | N#Cc1ccc(C2CCC2=O)cc1 | N#Cc1ccc(C2CCC2(O)O)cc1 | -6.5 |
| 2-furyl | O=C1CCC1c1ccco1 | OC1(O)CCC1c1ccco1 | -6.2 |
| isopropyl | CC(C)C1CCC1=O | CC(C)C1CCC1(O)O | -4.8 |
| silyl | O=C1CCC1[SiH3] | OC1(O)CCC1[SiH3] | -3.1 |